# Calculated conformers (isolated molecules, atoms numbered as in the SMILES, hydrogens last, from a machine-learned potential, ±0.4 kJ/mol)

## C#CC/C=N\OC(=O)CC(=O)O

conformer	shape	relative energy (kJ/mol)
1	C2-C3-C4-N5 178°; C4-N5-O6-C7 175°; N5-O6-C7-O8 178°; O6-C7-C9-C10 -66°; C7-C9-C10-O11 -18°	0.00
2	C2-C3-C4-N5 180°; C4-N5-O6-C7 -180°; N5-O6-C7-O8 -178°; O6-C7-C9-C10 -63°; C7-C9-C10-O11 155°	1.95
3	C2-C3-C4-N5 176°; C4-N5-O6-C7 -178°; N5-O6-C7-O8 -180°; O6-C7-C9-C10 179°; C7-C9-C10-O11 -180°; hydrogen bond O12-H···O8 1.74 Å	2.95
4	C2-C3-C4-N5 -176°; C4-N5-O6-C7 179°; N5-O6-C7-O8 1°; O6-C7-C9-C10 -161°; C7-C9-C10-O11 163°; hydrogen bond O12-H···O8 1.77 Å	4.23

## COCOC(=O)NCO

conformer	shape	relative energy (kJ/mol)
1	C1-O2-C3-O4 -71°; O2-C3-O4-C5 178°; C3-O4-C5-O6 1°; O4-C5-N7-C8 171°; C5-N7-C8-O9 -64°	0.00
2	C1-O2-C3-O4 72°; O2-C3-O4-C5 -172°; C3-O4-C5-O6 0°; O4-C5-N7-C8 -171°; C5-N7-C8-O9 64°	0.07
3	C1-O2-C3-O4 75°; O2-C3-O4-C5 -100°; C3-O4-C5-O6 -7°; O4-C5-N7-C8 8°; C5-N7-C8-O9 70°	3.22
4	C1-O2-C3-O4 -72°; O2-C3-O4-C5 178°; C3-O4-C5-O6 2°; O4-C5-N7-C8 -12°; C5-N7-C8-O9 -67°	6.97

## COC(=O)CC(C)=O

conformer	shape	relative energy (kJ/mol)
1	C1-O2-C3-O4 -1°; O2-C3-C5-C6 178°; C3-C5-C6-C7 -68°	0.00
2	C1-O2-C3-O4 -4°; O2-C3-C5-C6 -82°; C3-C5-C6-C7 178°	0.47
3	C1-O2-C3-O4 0°; O2-C3-C5-C6 86°; C3-C5-C6-C7 45°	1.05
4	C1-O2-C3-O4 0°; O2-C3-C5-C6 -99°; C3-C5-C6-C7 -51°	1.14
5	C1-O2-C3-O4 -1°; O2-C3-C5-C6 -35°; C3-C5-C6-C7 94°	3.44

## CC(=O)c1coc(CN)n1

conformer	shape	relative energy (kJ/mol)
1	C1-C2-C4-C5 180°; O6-C7-C8-N9 -179°; C7-C8-N9-H17 -57°	0.00
2	C1-C2-C4-C5 -179°; O6-C7-C8-N9 68°; C7-C8-N9-H17 58°	1.43
3	C1-C2-C4-C5 -180°; O6-C7-C8-N9 157°; C7-C8-N9-H17 42°	5.47
4	C1-C2-C4-C5 179°; O6-C7-C8-N9 -56°; C7-C8-N9-H17 -177°	6.54
5	C1-C2-C4-C5 0°; O6-C7-C8-N9 180°; C7-C8-N9-H17 -57°	11.52

## N#C[C@H]1NC(=O)[C@H]1Cc1ccccc1

conformer	shape	relative energy (kJ/mol)
1	C5-C7-C8-C9 -179°; C7-C8-C9-C10 -109°	0.00
2	C5-C7-C8-C9 -82°; C7-C8-C9-C10 -95°	4.93
3	C5-C7-C8-C9 40°; C7-C8-C9-C10 -72°	7.53

## N#C[C@H]1NC(=O)[C@@H]1Cc1ccccc1

conformer	shape	relative energy (kJ/mol)
1	C5-C7-C8-C9 -55°; C7-C8-C9-C10 -100°	0.00
2	C5-C7-C8-C9 -168°; C7-C8-C9-C10 -74°	5.23
3	C5-C7-C8-C9 81°; C7-C8-C9-C10 -83°	9.53